## Heats of reaction, calculated (isolated molecules, 298.15 K, ±0.5 kcal/mol)

{"reaction": "BrC1CCC(Br)CC1 ⇌ BrC1CC=CCC1 + Br", "type": "reverse of the addition of hydrogen bromide to the C=C bond", "heat_of_reaction_kcal_per_mol": 18.5}
{"reaction": "C1=CCCC=C1 + Br ⇌ BrC1CC=CCC1", "type": "reverse of the loss of hydrogen bromide", "heat_of_reaction_kcal_per_mol": -16.3}